Calculated bond lengths and angles (isolated molecules, atoms numbered as in the SMILES, hydrogens last)

**c1nnc2c(c1COC1CCCCC1)OCC2**

{"bond": "C1:N2", "length_angstrom": 1.331}
{"bond": "N2:N3", "length_angstrom": 1.344}
{"bond": "N3:C4", "length_angstrom": 1.315}
{"bond": "C4:C5", "length_angstrom": 1.392}
{"bond": "C5:C6", "length_angstrom": 1.372}
{"bond": "C6-C7", "length_angstrom": 1.497}
{"bond": "C7-O8", "length_angstrom": 1.403}
{"bond": "O8-C9", "length_angstrom": 1.427}
{"bond": "C9-C10", "length_angstrom": 1.526}
{"bond": "C10-C11", "length_angstrom": 1.525}
{"bond": "C11-C12", "length_angstrom": 1.526}
{"bond": "C12-C13", "length_angstrom": 1.526}
{"bond": "C13-C14", "length_angstrom": 1.526}
{"bond": "C5-O15", "length_angstrom": 1.349}
{"bond": "O15-C16", "length_angstrom": 1.459}
{"bond": "C16-C17", "length_angstrom": 1.536}
{"bond": "C6:C1", "length_angstrom": 1.403}
{"bond": "C14-C9", "length_angstrom": 1.519}
{"bond": "C17-C4", "length_angstrom": 1.503}

{"angle": "N2-C1-C6", "value_degrees": 125.8}
{"angle": "C1-N2-N3", "value_degrees": 119.6}
{"angle": "N2-N3-C4", "value_degrees": 117.6}
{"angle": "N3-C4-C5", "value_degrees": 124.5}
{"angle": "N3-C4-C17", "value_degrees": 127.4}
{"angle": "C5-C4-C17", "value_degrees": 108.1}
{"angle": "C4-C5-C6", "value_degrees": 119.5}
{"angle": "C4-C5-O15", "value_degrees": 113.7}
{"angle": "C6-C5-O15", "value_degrees": 126.8}
{"angle": "C5-C6-C7", "value_degrees": 122.6}
{"angle": "C5-C6-C1", "value_degrees": 113.1}
{"angle": "C7-C6-C1", "value_degrees": 124.3}
{"angle": "C6-C7-O8", "value_degrees": 109.2}
{"angle": "C7-O8-C9", "value_degrees": 113.9}

**c1nnc2c(n1)[C@@H](SCc1conn1)CC2**

{"bond": "C1:N2", "length_angstrom": 1.322}
{"bond": "N2:N3", "length_angstrom": 1.348}
{"bond": "N3:C4", "length_angstrom": 1.314}
{"bond": "C4:C5", "length_angstrom": 1.406}
{"bond": "C5:N6", "length_angstrom": 1.315}
{"bond": "C5-C7", "length_angstrom": 1.496}
{"bond": "C7-S8", "length_angstrom": 1.819}
{"bond": "S8-C9", "length_angstrom": 1.816}
{"bond": "C9-C10", "length_angstrom": 1.482}
{"bond": "C10:C11", "length_angstrom": 1.354}
{"bond": "C11:O12", "length_angstrom": 1.332}
{"bond": "O12:N13", "length_angstrom": 1.432}
{"bond": "N13:N14", "length_angstrom": 1.252}
{"bond": "C7-C15", "length_angstrom": 1.544}
{"bond": "C15-C16", "length_angstrom": 1.543}
{"bond": "N6:C1", "length_angstrom": 1.353}
{"bond": "N14:C10", "length_angstrom": 1.381}
{"bond": "C16-C4", "length_angstrom": 1.498}

{"angle": "N2-C1-N6", "value_degrees": 127.8}
{"angle": "C1-N2-N3", "value_degrees": 118.8}
{"angle": "N2-N3-C4", "value_degrees": 116.6}
{"angle": "N3-C4-C5", "value_degrees": 122.4}
{"angle": "N3-C4-C16", "value_degrees": 126.9}
{"angle": "C5-C4-C16", "value_degrees": 110.8}
{"angle": "C4-C5-N6", "value_degrees": 121.9}
{"angle": "C4-C5-C7", "value_degrees": 110.5}
{"angle": "N6-C5-C7", "value_degrees": 127.6}
{"angle": "C5-N6-C1", "value_degrees": 112.5}
{"angle": "C5-C7-S8", "value_degrees": 110.1}
{"angle": "C5-C7-C15", "value_degrees": 102.2}
{"angle": "S8-C7-C15", "value_degrees": 107.9}
{"angle": "C7-S8-C9", "value_degrees": 100.7}

**c1nnc2c(n1)[C@@H]1[C@H](CCC[C@@H]1O[C@@H]1CC[C@H]3CCCC[C@H]3C1)N2**

{"bond": "C1:N2", "length_angstrom": 1.315}
{"bond": "N2:N3", "length_angstrom": 1.358}
{"bond": "N3:C4", "length_angstrom": 1.310}
{"bond": "C4:C5", "length_angstrom": 1.420}
{"bond": "C5:N6", "length_angstrom": 1.301}
{"bond": "C5-C7", "length_angstrom": 1.496}
{"bond": "C7-C8", "length_angstrom": 1.533}
{"bond": "C8-C9", "length_angstrom": 1.509}
{"bond": "C9-C10", "length_angstrom": 1.536}
{"bond": "C10-C11", "length_angstrom": 1.533}
{"bond": "C11-C12", "length_angstrom": 1.531}
{"bond": "C12-O13", "length_angstrom": 1.417}
{"bond": "O13-C14", "length_angstrom": 1.432}
{"bond": "C14-C15", "length_angstrom": 1.524}
{"bond": "C15-C16", "length_angstrom": 1.527}
{"bond": "C16-C17", "length_angstrom": 1.530}
{"bond": "C17-C18", "length_angstrom": 1.530}
{"bond": "C18-C19", "length_angstrom": 1.525}
{"bond": "C19-C20", "length_angstrom": 1.525}
{"bond": "C20-C21", "length_angstrom": 1.526}
{"bond": "C21-C22", "length_angstrom": 1.530}
{"bond": "C22-C23", "length_angstrom": 1.530}
{"bond": "C8-N24", "length_angstrom": 1.474}
{"bond": "N6:C1", "length_angstrom": 1.365}
{"bond": "C12-C7", "length_angstrom": 1.517}
{"bond": "C23-C14", "length_angstrom": 1.518}
{"bond": "N24-C4", "length_angstrom": 1.383}
{"bond": "C22-C17", "length_angstrom": 1.537}

{"angle": "N2-C1-N6", "value_degrees": 127.8}
{"angle": "C1-N2-N3", "value_degrees": 119.5}
{"angle": "N2-N3-C4", "value_degrees": 115.4}
{"angle": "N3-C4-C5", "value_degrees": 123.3}
{"angle": "N3-C4-N24", "value_degrees": 126.4}
{"angle": "C5-C4-N24", "value_degrees": 110.2}
{"angle": "C4-C5-N6", "value_degrees": 121.6}
{"angle": "C4-C5-C7", "value_degrees": 107.0}
{"angle": "N6-C5-C7", "value_degrees": 131.4}
{"angle": "C5-N6-C1", "value_degrees": 112.5}
{"angle": "C5-C7-C8", "value_degrees": 100.5}
{"angle": "C5-C7-C12", "value_degrees": 122.4}
{"angle": "C8-C7-C12", "value_degrees": 110.7}
{"angle": "C7-C8-C9", "value_degrees": 110.2}

**c1nnc2c(n1)[C@@H]1CCCC[C@@H]1CC2**

{"bond": "C1:N2", "length_angstrom": 1.327}
{"bond": "N2:N3", "length_angstrom": 1.332}
{"bond": "N3:C4", "length_angstrom": 1.330}
{"bond": "C4:C5", "length_angstrom": 1.407}
{"bond": "C5:N6", "length_angstrom": 1.326}
{"bond": "C5-C7", "length_angstrom": 1.501}
{"bond": "C7-C8", "length_angstrom": 1.537}
{"bond": "C8-C9", "length_angstrom": 1.523}
{"bond": "C9-C10", "length_angstrom": 1.524}
{"bond": "C10-C11", "length_angstrom": 1.525}
{"bond": "C11-C12", "length_angstrom": 1.529}
{"bond": "C12-C13", "length_angstrom": 1.528}
{"bond": "C13-C14", "length_angstrom": 1.524}
{"bond": "N6:C1", "length_angstrom": 1.336}
{"bond": "C12-C7", "length_angstrom": 1.535}
{"bond": "C14-C4", "length_angstrom": 1.502}

{"angle": "N2-C1-N6", "value_degrees": 127.0}
{"angle": "C1-N2-N3", "value_degrees": 117.7}
{"angle": "N2-N3-C4", "value_degrees": 119.2}
{"angle": "N3-C4-C5", "value_degrees": 121.0}
{"angle": "N3-C4-C14", "value_degrees": 116.9}
{"angle": "C5-C4-C14", "value_degrees": 122.1}
{"angle": "C4-C5-N6", "value_degrees": 119.8}
{"angle": "C4-C5-C7", "value_degrees": 122.2}
{"angle": "N6-C5-C7", "value_degrees": 118.0}
{"angle": "C5-N6-C1", "value_degrees": 115.3}
{"angle": "C5-C7-C8", "value_degrees": 109.0}
{"angle": "C5-C7-C12", "value_degrees": 111.7}
{"angle": "C8-C7-C12", "value_degrees": 112.4}
{"angle": "C7-C8-C9", "value_degrees": 111.4}

**c1nnc2c(n1)[C@@H]1NCC[C@@H]1CC2**

{"bond": "C1:N2", "length_angstrom": 1.327}
{"bond": "N2:N3", "length_angstrom": 1.333}
{"bond": "N3:C4", "length_angstrom": 1.329}
{"bond": "C4:C5", "length_angstrom": 1.404}
{"bond": "C5:N6", "length_angstrom": 1.324}
{"bond": "C5-C7", "length_angstrom": 1.501}
{"bond": "C7-N8", "length_angstrom": 1.460}
{"bond": "N8-C9", "length_angstrom": 1.461}
{"bond": "C9-C10", "length_angstrom": 1.534}
{"bond": "C10-C11", "length_angstrom": 1.547}
{"bond": "C11-C12", "length_angstrom": 1.525}
{"bond": "C12-C13", "length_angstrom": 1.523}
{"bond": "N6:C1", "length_angstrom": 1.337}
{"bond": "C11-C7", "length_angstrom": 1.537}
{"bond": "C13-C4", "length_angstrom": 1.499}

{"angle": "N2-C1-N6", "value_degrees": 126.9}
{"angle": "C1-N2-N3", "value_degrees": 117.9}
{"angle": "N2-N3-C4", "value_degrees": 119.0}
{"angle": "N3-C4-C5", "value_degrees": 120.9}
{"angle": "N3-C4-C13", "value_degrees": 118.1}
{"angle": "C5-C4-C13", "value_degrees": 121.0}
{"angle": "C4-C5-N6", "value_degrees": 120.3}
{"angle": "C4-C5-C7", "value_degrees": 122.3}
{"angle": "N6-C5-C7", "value_degrees": 117.4}
{"angle": "C5-N6-C1", "value_degrees": 115.0}
{"angle": "C5-C7-N8", "value_degrees": 110.8}
{"angle": "C5-C7-C11", "value_degrees": 115.4}
{"angle": "N8-C7-C11", "value_degrees": 102.5}
{"angle": "C7-N8-C9", "value_degrees": 103.8}